# Bond strengths, calculated (gas phase, 298.15 K, ±3 kJ/mol)

## NC(C(=O)NCC(F)(F)F)c1ccc(F)cc1

{"bond": "C-C", "radicals_formed": "N[CH]c1ccc(F)cc1 + O=[C]NCC(F)(F)F", "bond_dissociation_enthalpy_kj_per_mol": 304}
{"bond": "C-N", "radicals_formed": "amino radical ([NH2]) + O=C([CH]c1ccc(F)cc1)NCC(F)(F)F", "bond_dissociation_enthalpy_kj_per_mol": 306}
{"bond": "C-H", "radicals_formed": "N[C](C(=O)NCC(F)(F)F)c1ccc(F)cc1 + hydrogen atom ([H])", "bond_dissociation_enthalpy_kj_per_mol": 324}
{"bond": "C-C", "radicals_formed": "N[CH]C(=O)NCC(F)(F)F + Fc1cc[c]cc1", "bond_dissociation_enthalpy_kj_per_mol": 380}
{"bond": "C-C", "radicals_formed": "[CH2]NC(=O)C(N)c1ccc(F)cc1 + F[C](F)F", "bond_dissociation_enthalpy_kj_per_mol": 388}
{"bond": "C-H", "radicals_formed": "NC(C(=O)N[CH]C(F)(F)F)c1ccc(F)cc1 + hydrogen atom ([H])", "bond_dissociation_enthalpy_kj_per_mol": 395}
{"bond": "C-N", "radicals_formed": "[NH]C(=O)C(N)c1ccc(F)cc1 + [CH2]C(F)(F)F", "bond_dissociation_enthalpy_kj_per_mol": 420}
{"bond": "C-N", "radicals_formed": "NC([C]=O)c1ccc(F)cc1 + [NH]CC(F)(F)F", "bond_dissociation_enthalpy_kj_per_mol": 420}
{"bond": "N-H", "radicals_formed": "[NH]C(C(=O)NCC(F)(F)F)c1ccc(F)cc1 + hydrogen atom ([H])", "bond_dissociation_enthalpy_kj_per_mol": 423}
{"bond": "N-H", "radicals_formed": "NC(C(=O)[N]CC(F)(F)F)c1ccc(F)cc1 + hydrogen atom ([H])", "bond_dissociation_enthalpy_kj_per_mol": 464}
{"bond": "C-H", "radicals_formed": "NC(C(=O)NCC(F)(F)F)c1[c]cc(F)cc1 + hydrogen atom ([H])", "bond_dissociation_enthalpy_kj_per_mol": 472}
{"bond": "C-H", "radicals_formed": "NC(C(=O)NCC(F)(F)F)c1c[c]c(F)cc1 + hydrogen atom ([H])", "bond_dissociation_enthalpy_kj_per_mol": 482}
{"bond": "C-F", "radicals_formed": "NC(C(=O)NCC(F)(F)F)c1cc[c]cc1 + fluorine atom ([F])", "bond_dissociation_enthalpy_kj_per_mol": 529}
{"bond": "C-F", "radicals_formed": "NC(C(=O)NC[C](F)F)c1ccc(F)cc1 + fluorine atom ([F])", "bond_dissociation_enthalpy_kj_per_mol": 535}

## NC(C(=O)NCC1CC1)C(F)(F)F

{"bond": "C-C", "radicals_formed": "N[CH]C(F)(F)F + O=[C]NCC1CC1", "bond_dissociation_enthalpy_kj_per_mol": 329}
{"bond": "C-C", "radicals_formed": "N[CH]C(=O)NCC1CC1 + F[C](F)F", "bond_dissociation_enthalpy_kj_per_mol": 337}
{"bond": "C-N", "radicals_formed": "amino radical ([NH2]) + O=C([CH]C(F)(F)F)NCC1CC1", "bond_dissociation_enthalpy_kj_per_mol": 361}
{"bond": "C-H", "radicals_formed": "N[C](C(=O)NCC1CC1)C(F)(F)F + hydrogen atom ([H])", "bond_dissociation_enthalpy_kj_per_mol": 370}
{"bond": "C-H", "radicals_formed": "NC(C(=O)N[CH]C1CC1)C(F)(F)F + hydrogen atom ([H])", "bond_dissociation_enthalpy_kj_per_mol": 385}
{"bond": "C-C", "radicals_formed": "[CH2]NC(=O)C(N)C(F)(F)F + [CH]1CC1", "bond_dissociation_enthalpy_kj_per_mol": 387}
{"bond": "C-N", "radicals_formed": "[NH]C(=O)C(N)C(F)(F)F + [CH2]C1CC1", "bond_dissociation_enthalpy_kj_per_mol": 403}
{"bond": "C-N", "radicals_formed": "NC([C]=O)C(F)(F)F + [NH]CC1CC1", "bond_dissociation_enthalpy_kj_per_mol": 417}
{"bond": "N-H", "radicals_formed": "[NH]C(C(=O)NCC1CC1)C(F)(F)F + hydrogen atom ([H])", "bond_dissociation_enthalpy_kj_per_mol": 429}
{"bond": "C-H", "radicals_formed": "NC(C(=O)NC[C]1CC1)C(F)(F)F + hydrogen atom ([H])", "bond_dissociation_enthalpy_kj_per_mol": 447}
{"bond": "C-H", "radicals_formed": "NC(C(=O)NCC1[CH]C1)C(F)(F)F + hydrogen atom ([H])", "bond_dissociation_enthalpy_kj_per_mol": 456}
{"bond": "N-H", "radicals_formed": "NC(C(=O)[N]CC1CC1)C(F)(F)F + hydrogen atom ([H])", "bond_dissociation_enthalpy_kj_per_mol": 456}
{"bond": "C-F", "radicals_formed": "NC([C](F)F)C(=O)NCC1CC1 + fluorine atom ([F])", "bond_dissociation_enthalpy_kj_per_mol": 526}

## NC(C(=O)NCC1CC1)C1CC1

{"bond": "C-N", "radicals_formed": "amino radical ([NH2]) + O=C([CH]C1CC1)NCC1CC1", "bond_dissociation_enthalpy_kj_per_mol": 333}
{"bond": "C-H", "radicals_formed": "N[C](C(=O)NCC1CC1)C1CC1 + hydrogen atom ([H])", "bond_dissociation_enthalpy_kj_per_mol": 340}
{"bond": "C-C", "radicals_formed": "N[CH]C1CC1 + O=[C]NCC1CC1", "bond_dissociation_enthalpy_kj_per_mol": 340}
{"bond": "C-C", "radicals_formed": "N[CH]C(=O)NCC1CC1 + [CH]1CC1", "bond_dissociation_enthalpy_kj_per_mol": 345}
{"bond": "C-H", "radicals_formed": "NC(C(=O)N[CH]C1CC1)C1CC1 + hydrogen atom ([H])", "bond_dissociation_enthalpy_kj_per_mol": 381}
{"bond": "C-C", "radicals_formed": "[CH2]NC(=O)C(N)C1CC1 + [CH]1CC1", "bond_dissociation_enthalpy_kj_per_mol": 382}
{"bond": "C-N", "radicals_formed": "[NH]C(=O)C(N)C1CC1 + [CH2]C1CC1", "bond_dissociation_enthalpy_kj_per_mol": 398}
{"bond": "C-N", "radicals_formed": "NC([C]=O)C1CC1 + [NH]CC1CC1", "bond_dissociation_enthalpy_kj_per_mol": 411}
{"bond": "N-H", "radicals_formed": "[NH]C(C(=O)NCC1CC1)C1CC1 + hydrogen atom ([H])", "bond_dissociation_enthalpy_kj_per_mol": 419}
{"bond": "C-H", "radicals_formed": "NC([C]1CC1)C(=O)NCC1CC1 + hydrogen atom ([H])", "bond_dissociation_enthalpy_kj_per_mol": 442}
{"bond": "C-H", "radicals_formed": "NC(C(=O)NC[C]1CC1)C1CC1 + hydrogen atom ([H])", "bond_dissociation_enthalpy_kj_per_mol": 446}
{"bond": "C-H", "radicals_formed": "NC(C(=O)NCC1[CH]C1)C1CC1 + hydrogen atom ([H])", "bond_dissociation_enthalpy_kj_per_mol": 453}
{"bond": "N-H", "radicals_formed": "NC(C(=O)[N]CC1CC1)C1CC1 + hydrogen atom ([H])", "bond_dissociation_enthalpy_kj_per_mol": 455}
{"bond": "C-H", "radicals_formed": "NC(C(=O)NCC1CC1)C1[CH]C1 + hydrogen atom ([H])", "bond_dissociation_enthalpy_kj_per_mol": 456}

## NC(C(=O)NCC1CC1)c1ccc([N+](=O)[O-])cc1

{"bond": "C-C", "radicals_formed": "N[CH]c1ccc([N+](=O)[O-])cc1 + O=[C]NCC1CC1", "bond_dissociation_enthalpy_kj_per_mol": 280}
{"bond": "C-N", "radicals_formed": "NC(C(=O)NCC1CC1)c1cc[c]cc1 + O=[N+][O-]", "bond_dissociation_enthalpy_kj_per_mol": 306}
{"bond": "C-N", "radicals_formed": "amino radical ([NH2]) + O=C([CH]c1ccc([N+](=O)[O-])cc1)NCC1CC1", "bond_dissociation_enthalpy_kj_per_mol": 307}
{"bond": "C-H", "radicals_formed": "N[C](C(=O)NCC1CC1)c1ccc([N+](=O)[O-])cc1 + hydrogen atom ([H])", "bond_dissociation_enthalpy_kj_per_mol": 316}
{"bond": "C-C", "radicals_formed": "N[CH]C(=O)NCC1CC1 + O=[N+]([O-])c1cc[c]cc1", "bond_dissociation_enthalpy_kj_per_mol": 362}
{"bond": "C-H", "radicals_formed": "NC(C(=O)N[CH]C1CC1)c1ccc([N+](=O)[O-])cc1 + hydrogen atom ([H])", "bond_dissociation_enthalpy_kj_per_mol": 382}
{"bond": "C-C", "radicals_formed": "[CH2]NC(=O)C(N)c1ccc([N+](=O)[O-])cc1 + [CH]1CC1", "bond_dissociation_enthalpy_kj_per_mol": 385}
{"bond": "C-N", "radicals_formed": "[NH]C(=O)C(N)c1ccc([N+](=O)[O-])cc1 + [CH2]C1CC1", "bond_dissociation_enthalpy_kj_per_mol": 403}
{"bond": "C-N", "radicals_formed": "NC([C]=O)c1ccc([N+](=O)[O-])cc1 + [NH]CC1CC1", "bond_dissociation_enthalpy_kj_per_mol": 414}
{"bond": "N-H", "radicals_formed": "[NH]C(C(=O)NCC1CC1)c1ccc([N+](=O)[O-])cc1 + hydrogen atom ([H])", "bond_dissociation_enthalpy_kj_per_mol": 423}
{"bond": "N-H", "radicals_formed": "NC(C(=O)[N]CC1CC1)c1ccc([N+](=O)[O-])cc1 + hydrogen atom ([H])", "bond_dissociation_enthalpy_kj_per_mol": 447}
{"bond": "C-H", "radicals_formed": "NC(C(=O)NC[C]1CC1)c1ccc([N+](=O)[O-])cc1 + hydrogen atom ([H])", "bond_dissociation_enthalpy_kj_per_mol": 447}
{"bond": "C-H", "radicals_formed": "NC(C(=O)NCC1[CH]C1)c1ccc([N+](=O)[O-])cc1 + hydrogen atom ([H])", "bond_dissociation_enthalpy_kj_per_mol": 454}
{"bond": "C-H", "radicals_formed": "NC(C(=O)NCC1CC1)c1[c]cc([N+](=O)[O-])cc1 + hydrogen atom ([H])", "bond_dissociation_enthalpy_kj_per_mol": 474}
{"bond": "C-H", "radicals_formed": "NC(C(=O)NCC1CC1)c1c[c]c([N+](=O)[O-])cc1 + hydrogen atom ([H])", "bond_dissociation_enthalpy_kj_per_mol": 480}